Computed isomers (gas phase, 298.15 K)

**C7H9NO5 (±0.6 kcal/mol)**

isomer	relative enthalpy (kcal/mol)
CC(=O)OC(=O)/C=C\[C@@H](O)C(N)=O	0.0
CC(=O)OCOC(=O)/C=C/C(N)=O	0.2
COC(=O)[C@@](O)(C#N)CCC(=O)O	5.1
COC(=O)COC(=O)/C=C/C(N)=O	6.1
C=C[C@@H](OC(=O)CC(C)=O)[N+](=O)[O-]	84.8
CC(=O)CCOC(=O)/C=C/[N+](=O)[O-]	85.3
O=[N+]([O-])[C@@H](O)[C@H](O)Cc1ccco1	87.6
CC(=O)CC(=O)/C=C/[C@@H](O)[N+](=O)[O-]	90.3
O=[N+]([O-])C[C@@H](O)[C@@H](O)c1ccco1	90.9
C=C(CO/C=C/[N+](=O)[O-])CC(=O)O	95.9
C=C(CO/C=C/CC(=O)O)[N+](=O)[O-]	98.1
C=C[C@@H](OC/C=C/C(=O)O)[N+](=O)[O-]	98.4

**C5H5NO4S (±0.5 kcal/mol)**

isomer	relative enthalpy (kcal/mol)
O=S(=O)(O)Oc1ccccn1	0.0
NS(=O)(=O)c1ccoc1C=O	28.5
NS(=O)(=O)c1cc(C=O)co1	32.1
CS(=O)(=O)c1coc(C=O)n1	34.3
CS(=O)(=O)c1nc(C=O)co1	37.5
CS(=O)(=O)C(=O)CC(=O)C#N	38.6
CS(=O)(=O)C(=O)C(=O)CC#N	40.5
C[S@@](=O)c1cc(C(=O)O)on1	49.1
C[S@@](=O)c1cc(C(=O)O)no1	50.0
CS(=O)(=O)c1cc(C=O)on1	59.7
CS(=O)(=O)c1cc(C=O)no1	60.3
C[S@@](=O)c1ccc([N+](=O)[O-])o1	107.7

**C10H15N (±0.2 kcal/mol)**

isomer	relative enthalpy (kcal/mol)
C=C(C)[C@H]1CC[C@@H](C#N)CC1	0.0
C=C(C)[C@H]1CC[C@H](C#N)CC1	0.3

**C10H9N3O4 (±0.3 kcal/mol)**

isomer	relative enthalpy (kcal/mol)
NC(=O)/C=N/C(=O)Cc1ccc([N+](=O)[O-])cc1	0.0
NC(=O)/C=N\C(=O)Cc1ccc([N+](=O)[O-])cc1	1.1

**C6H8N6O3S2 (±0.7 kcal/mol)**

isomer	relative enthalpy (kcal/mol)
O=S(=O)(c1cnns1)N(CCO)c1nnc[nH]1	0.0
NS(=O)(=O)c1ccn([C@@H](CS)c2nnno2)n1	16.3

**C6H8O3 (±0.19 kcal/mol)**

isomer	relative enthalpy (kcal/mol)
O=C1C[C@@H]([C@H]2CO2)CO1	0.0
O=C1C[C@@H]([C@@H]2CO2)CO1	0.4